## Conformers, calculated (gas phase, atoms numbered as in the SMILES, hydrogens last, ±0.1 kcal/mol)

### N#C[C@H](CC(=O)O)c1ccc(N)cc1

{"conformer": "1", "shape": "C2-C3-C4-C5 166°; C3-C4-C5-O6 -26°; C4-C5-O7-H18 177°; C2-C3-C8-C9 -141°; C10-C11-N12-H21 25°", "energy_above_the_lowest_kcal_per_mol": 0.00}
{"conformer": "2", "shape": "C2-C3-C4-C5 68°; C3-C4-C5-O6 20°; C4-C5-O7-H18 -178°; C2-C3-C8-C9 32°; C10-C11-N12-H21 -156°", "energy_above_the_lowest_kcal_per_mol": 0.76}
{"conformer": "3", "shape": "C2-C3-C4-C5 176°; C3-C4-C5-O6 133°; C4-C5-O7-H18 -179°; C2-C3-C8-C9 -135°; C10-C11-N12-H21 157°", "energy_above_the_lowest_kcal_per_mol": 1.31}
{"conformer": "4", "shape": "C2-C3-C4-C5 58°; C3-C4-C5-O6 -141°; C4-C5-O7-H18 180°; C2-C3-C8-C9 -148°; C10-C11-N12-H21 157°", "energy_above_the_lowest_kcal_per_mol": 1.72}

### Cc1c(C(=O)O)ccc2c1[C@H](C#N)CC[C@H]2C

{"conformer": "1", "shape": "C2-C3-C4-O5 -25°; C3-C4-O6-H21 177°", "energy_above_the_lowest_kcal_per_mol": 0.00}
{"conformer": "2", "shape": "C2-C3-C4-O5 -150°; C3-C4-O6-H21 177°", "energy_above_the_lowest_kcal_per_mol": 1.54}
{"conformer": "3", "shape": "C2-C3-C4-O5 25°; C3-C4-O6-H21 -177°", "energy_above_the_lowest_kcal_per_mol": 2.70}
{"conformer": "4", "shape": "C2-C3-C4-O5 -153°; C3-C4-O6-H21 178°", "energy_above_the_lowest_kcal_per_mol": 3.10}

### Cc1c(C(=O)O)ccc2c1[C@H](C#N)CC[C@@H]2C

{"conformer": "1", "shape": "C2-C3-C4-O5 -22°; C3-C4-O6-H21 177°", "energy_above_the_lowest_kcal_per_mol": 0.00}
{"conformer": "2", "shape": "C2-C3-C4-O5 151°; C3-C4-O6-H21 -178°", "energy_above_the_lowest_kcal_per_mol": 1.18}
{"conformer": "3", "shape": "C2-C3-C4-O5 21°; C3-C4-O6-H21 -177°", "energy_above_the_lowest_kcal_per_mol": 1.55}
{"conformer": "4", "shape": "C2-C3-C4-O5 -152°; C3-C4-O6-H21 178°", "energy_above_the_lowest_kcal_per_mol": 2.38}
{"conformer": "5", "shape": "C2-C3-C4-O5 -128°; C3-C4-O6-H21 3°", "energy_above_the_lowest_kcal_per_mol": 5.30}

### CO[C@]1(C(C)(C)C)Cc2cnsc2N[C@]1(C)Oc1ccncc1

{"conformer": "1", "shape": "C1-O2-C3-C4 140°; O2-C3-C4-C5 39°; N14-C15-O17-C18 55°; C15-O17-C18-C19 -84°", "energy_above_the_lowest_kcal_per_mol": 0.00}
{"conformer": "2", "shape": "C1-O2-C3-C4 84°; O2-C3-C4-C5 25°; N14-C15-O17-C18 55°; C15-O17-C18-C19 -86°", "energy_above_the_lowest_kcal_per_mol": 1.49}
{"conformer": "3", "shape": "C1-O2-C3-C4 82°; O2-C3-C4-C5 29°; N14-C15-O17-C18 67°; C15-O17-C18-C19 -28°", "energy_above_the_lowest_kcal_per_mol": 2.65}
{"conformer": "4", "shape": "C1-O2-C3-C4 83°; O2-C3-C4-C5 27°; N14-C15-O17-C18 178°; C15-O17-C18-C19 -55°", "energy_above_the_lowest_kcal_per_mol": 3.75}
{"conformer": "5", "shape": "C1-O2-C3-C4 80°; O2-C3-C4-C5 148°; N14-C15-O17-C18 138°; C15-O17-C18-C19 -85°", "energy_above_the_lowest_kcal_per_mol": 4.27}

### COC(=O)CNC(=O)c1cccc(C#N)c1

{"conformer": "1", "shape": "C1-O2-C3-O4 0°; O2-C3-C5-N6 -177°; C3-C5-N6-C7 -175°; C5-N6-C7-O8 -2°; N6-C7-C9-C10 -161°", "energy_above_the_lowest_kcal_per_mol": 0.00}
{"conformer": "2", "shape": "C1-O2-C3-O4 0°; O2-C3-C5-N6 -177°; C3-C5-N6-C7 -175°; C5-N6-C7-O8 -2°; N6-C7-C9-C10 19°", "energy_above_the_lowest_kcal_per_mol": 0.14}
{"conformer": "3", "shape": "C1-O2-C3-O4 0°; O2-C3-C5-N6 -178°; C3-C5-N6-C7 178°; C5-N6-C7-O8 0°; N6-C7-C9-C10 11°", "energy_above_the_lowest_kcal_per_mol": 0.21}
{"conformer": "4", "shape": "C1-O2-C3-O4 0°; O2-C3-C5-N6 -170°; C3-C5-N6-C7 81°; C5-N6-C7-O8 11°; N6-C7-C9-C10 -19°", "energy_above_the_lowest_kcal_per_mol": 1.41}

### Cc1ccccc1N(C)c1ccnnn1

{"conformer": "1", "shape": "C6-C7-N8-C9 -81°; C7-N8-C10-C11 -13°", "energy_above_the_lowest_kcal_per_mol": 0.00}
{"conformer": "2", "shape": "C6-C7-N8-C9 -88°; C7-N8-C10-C11 9°", "energy_above_the_lowest_kcal_per_mol": 0.22}
{"conformer": "3", "shape": "C6-C7-N8-C9 60°; C7-N8-C10-C11 175°", "energy_above_the_lowest_kcal_per_mol": 2.18}